Computed enthalpies of homolysis (isolated molecules, 298.15 K, some bonds left out, machine-learned potential, ±0.4 kcal/mol)

**[SiH3]c1cnco1**

bond: radicals formed | enthalpy of homolysis (kcal/mol)
C-H: [SiH3]c1cn[c]o1 + [H] (hydrogen atom) | 118.8
C-H: [SiH3]c1[c]nco1 + [H] (hydrogen atom) | 118.7
C-Si: [SiH3] + [c]1cnco1 | 109.1
Si-H: [SiH2]c1cnco1 + [H] (hydrogen atom) | 90.8

**C=C(C)OC(F)(F)F**

C-F: C=C(C)O[C](F)F + [F] (fluorine atom) | 127.0
C-H: [CH]=C(C)OC(F)(F)F + [H] (hydrogen atom) | 114.2
C-O: C=[C]C + [O]C(F)(F)F | 108.6
C-C: C=[C]OC(F)(F)F + [CH3] (methyl radical) | 104.6
C-H: [CH2]C(=C)OC(F)(F)F + [H] (hydrogen atom) | 90.5

**FCC1=CCC1**

C-H: FCC1=[C]CC1 + [H] (hydrogen atom) | 111.7
C-C: [CH2]F + [C]1=CCC1 | 104.2
C-F: [F] (fluorine atom) + [CH2]C1=CCC1 | 96.1
C-H: FCC1=CC[CH]1 + [H] (hydrogen atom) | 92.2
C-H: FCC1=C[CH]C1 + [H] (hydrogen atom) | 90.9
C-H: F[CH]C1=CCC1 + [H] (hydrogen atom) | 84.8

**CCc1ncn[nH]1**

C-H: CCc1n[c]n[nH]1 + [H] (hydrogen atom) | 118.4
C-C: [CH2]C (ethyl radical) + [c]1ncn[nH]1 | 110.9
N-H: CCC1=NC=N[N]1 + [H] (hydrogen atom) | 105.6
C-H: [CH2]Cc1ncn[nH]1 + [H] (hydrogen atom) | 101.7
C-H: C[CH]c1ncn[nH]1 + [H] (hydrogen atom) | 88.8
C-C: [CH3] (methyl radical) + [CH2]c1ncn[nH]1 | 80.1

**CC=CC=CC=O**

C-C: [CH]=CC + [CH]=CC=O | 119.3
C-H: CC=CC=[C]C=O + [H] (hydrogen atom) | 113.4
C-H: C[C]=CC=CC=O + [H] (hydrogen atom) | 108.9
C-C: [CH3] (methyl radical) + [CH]=CC=CC=O | 103.4
C-H: CC=C[C]=CC=O + [H] (hydrogen atom) | 102.7
C-H: CC=[C]C=CC=O + [H] (hydrogen atom) | 99.9
C-C: [CH]=CC=CC + [CH]=O (formyl radical) | 99.4
C-H: CC=CC=C[C]=O + [H] (hydrogen atom) | 90.3
C-H: [CH2]C=CC=CC=O + [H] (hydrogen atom) | 81.0

**CN(CCC(=O)O)N=O**

O-H: CN(CCC([O])=O)N=O + [H] (hydrogen atom) | 110.7
C-O: CN(CC[C]=O)N=O + [OH] (hydroxyl radical) | 110.2
C-H: CN(C[CH]C(=O)O)N=O + [H] (hydrogen atom) | 95.3
C-C: [CH2]CN(C)N=O + O=[C]O | 94.2
C-H: CN([CH]CC(=O)O)N=O + [H] (hydrogen atom) | 91.8
C-H: [CH2]N(CCC(=O)O)N=O + [H] (hydrogen atom) | 90.7
C-C: [CH2]N(C)N=O + [CH2]C(=O)O | 76.4
C-N: C[N]N=O + [CH2]CC(=O)O | 70.2
C-N: [CH3] (methyl radical) + O=N[N]CCC(=O)O | 70.1
N-N: C[N]CCC(=O)O + [N]=O | 46.4